Heats of reaction, computed (gas phase, 298.15 K, ±0.6 kcal/mol)

| reaction | type | heat of reaction (kcal/mol) |
| --- | --- | --- |
| CCC=CC(=O)CC=O + methanol (CO) = CCC=CC(O)(CC=O)OC | addition of methanol to the carbonyl group | -8.9 |
| CC(=O)CCN=O + methane (C) = acetone (CC(C)=O) + CCN=O | exchange of groups with methane | 3.1 |
| [O-][O+]=Cc1ccco1 + nitric acid (O[N+](=O)[O-]) = O=[N+]([O-])c1coc(C=[O+][O-])c1 + water (O) | nitration of the aromatic ring with nitric acid | -23.9 |
| C=CC(SC#N)C(=C)C + water (O) = C=CC(SC(N)=O)C(=C)C | addition of water to the C≡N bond | -23.8 |
| NC=CCCO + 1,3-butadiene (C=CC=C) = NC1CC=CCC1CCO | Diels-Alder reaction with 1,3-butadiene | -35.3 |
| COCC#CCF + methane (C) = fluoromethylacetylene (C#CCF) + CCOC | exchange of groups with methane | 3.9 |
| COC(N)(C#N)CN + methane (C) = hydrogen cyanide (C#N) + COC(C)(N)CN | exchange of groups with methane | 4.8 |
| NS(=O)(=O)c1ncon1 + nitric acid (O[N+](=O)[O-]) = NS(=O)(=O)c1noc([N+](=O)[O-])n1 + water (O) | nitration of the aromatic ring with nitric acid | -12.9 |
| O=CC=CC=CC1CC1 + hydrogen ([H][H]) = O=CCCC=CC1CC1 | hydrogenation of the C=C bond | -20.6 |
| C#CC(O)C(=O)CO + hydroxylamine (NO) = C#CC(O)C(CO)=NO + water (O) | oxime formation | -8.7 |
| C1OCC2CNCC2S1 + chlorine (ClCl) = ClC1OCSC2CNCC12 + hydrogen chloride (Cl) | chlorination of a saturated carbon | -34.5 |
| C=COCC=CS + hydrogen chloride (Cl) = CC(Cl)OCC=CS | addition of hydrogen chloride to the C=C bond | -18.3 |